Relaxed molecules, computed positions (bohr). Atoms in no particular order

atom x y z
O1 1.656 4.427 -1.263
H2 -2.729 5.918 2.136
O3 -1.275 -0.558 -0.889
H4 -5.904 2.625 1.841
H5 6.333 1.283 -0.961
H6 -3.194 1.346 3.281
H7 -4.479 -3.069 2.083
H8 -5.195 -3.772 -1.117
H9 4.665 -5.225 3.698
C10 0.359 3.976 0.554
C11 -0.647 -1.422 -3.181
C12 3.696 -1.847 -1.172
H13 -3.068 5.150 -1.091
H14 -4.679 0.722 -2.255
C15 4.822 -3.737 2.327
H16 2.763 0.120 -4.478
C17 6.317 -1.668 2.135
C18 -5.303 -2.334 0.346
C19 -3.941 2.091 1.511
C20 2.187 -1.611 -3.519
H21 2.534 -3.181 -4.804
O22 3.223 -3.885 0.321
H23 -7.285 -1.896 0.688
C24 -2.443 4.436 0.733
H25 7.765 -1.105 3.445
C26 -3.914 0.024 -0.474
O27 1.289 3.021 2.717
H28 3.010 2.510 2.375
C29 5.580 -0.428 -0.161
O30 -2.141 -1.907 -4.828

Bonds of each atom but hydrogen, with their lengths:
O1: C10 2.278
O3: C11 2.529, C26 2.734
C10: O1 2.278, C24 2.845, O27 2.541
C11: O3 2.529, C20 2.860, O30 2.276
C12: C20 2.800, O22 2.570, C29 2.566
C15: H9 2.029, C17 2.560, O22 2.570
C17: C15 2.560, H25 2.032, C29 2.712
C18: H7 2.058, H8 2.054, H23 2.058, C26 2.857
C19: H4 2.061, H6 2.061, C24 2.889, C26 2.866
C20: C11 2.860, C12 2.800, H16 2.061, H21 2.058
O22: C12 2.570, C15 2.570
C24: H2 2.061, C10 2.845, H13 2.056, C19 2.889
C26: O3 2.734, H14 2.060, C18 2.857, C19 2.866
O27: C10 2.541, H28 1.828
C29: H5 2.033, C12 2.566, C17 2.712
O30: C11 2.276

Double bonds: O1=C10, C11=O30
Aromatic bonds: C12:O22, C12:C29, C15:C17, C15:O22, C17:C29

C26 [C@@H]: H14, C19, O3 clockwise seen from C18

SMILES: C[C@@H](CCC(=O)O)OC(=O)Cc1ccco1

Atoms in the order of the SMILES: C18, C26, C19, C24, C10, O1, O27, O3, C11, O30, C20, C12, C29, C17, C15, O22

---

atom x y z
H1 -1.619 1.981 -0.181
O2 -4.056 -1.069 7.591
H3 -8.342 2.423 5.646
O4 -3.813 1.354 4.081
H5 3.107 1.075 -7.152
C6 -1.883 -0.120 3.158
H7 4.844 -3.729 -2.191
H8 1.828 -2.658 0.973
Cl9 7.331 2.009 -8.146
H10 6.854 -3.295 -6.160
C11 1.132 -1.097 -0.160
H12 4.360 -0.976 -9.474
C13 -6.876 2.468 7.087
H14 -7.645 1.920 8.902
C15 4.707 -0.101 -7.651
H16 -1.291 -1.650 4.371
C17 4.200 -2.229 -3.431
C18 -0.889 0.401 0.895
H19 -6.145 4.388 7.172
C20 -4.795 0.692 6.374
H21 1.480 0.889 -3.567
C22 5.338 -2.005 -5.689
C23 2.178 -0.673 -2.444

Bonds of each atom but hydrogen, with their lengths:
O2: C20 2.265
O4: C6 2.598, C20 2.581
C6: O4 2.598, H16 2.040, C18 2.526
Cl9: C15 3.403
C11: H8 2.051, C18 2.728, C23 2.548
C13: H3 2.056, H14 2.046, H19 2.056, C20 2.827
C15: H5 2.047, Cl9 3.403, H12 2.052, C22 2.806
C17: H7 2.050, C22 2.538, C23 2.736
C18: H1 2.046, C6 2.526, C11 2.728
C20: O2 2.265, O4 2.581, C13 2.827
C22: H10 2.046, C15 2.806, C17 2.538
C23: C11 2.548, C17 2.736, H21 2.047

Double bonds: O2=C20, C6=C18, C11=C23, C17=C22

C6=C18 E: O4 and C11 on opposite sides
C11=C23 E: C18 and C17 on opposite sides
C17=C22 Z: C23 and C15 on the same side

SMILES: CC(=O)O/C=C/C=C/C=C\CCl

Atoms in the order of the SMILES: C13, C20, O2, O4, C6, C18, C11, C23, C17, C22, C15, Cl9

---

atom x y z
O1 -0.856 4.125 2.092
O2 1.905 1.616 0.019
N3 -10.488 -1.133 -5.745
N4 3.684 -0.712 3.465
H5 -3.799 -3.534 2.190
H6 -0.062 0.125 3.034
H7 2.226 1.844 6.100
H8 0.137 7.366 -1.351
C9 -1.652 -1.649 -3.531
C10 6.038 -1.292 2.166
C11 -6.141 -2.564 -0.954
H12 -7.893 -2.915 0.034
H13 -4.002 -0.679 -6.700
H14 5.860 -3.022 1.076
C15 -1.569 -2.460 -1.024
C16 -8.571 -1.409 -4.725
C17 -6.197 -1.757 -3.465
H18 4.644 3.135 4.178
H19 0.095 -1.291 -4.527
C20 0.567 3.760 0.355
H21 5.413 0.943 6.587
C22 4.008 1.425 5.165
H23 3.110 5.887 -1.937
C24 -3.836 -2.908 0.244
H25 2.407 -3.112 -1.046
H26 7.502 -1.588 3.581
C27 1.540 -0.416 1.866
H28 0.840 -4.358 1.624
C29 0.912 -2.760 0.324
C30 -3.944 -1.300 -4.755
H31 6.646 0.236 0.908
H32 0.392 4.803 -3.510
C33 1.086 5.593 -1.741

Bonds of each atom but hydrogen, with their lengths:
O1: C20 2.275
O2: C20 2.549, C27 2.770
N3: C16 2.189
N4: C10 2.750, C22 2.750, C27 2.691
C9: C15 2.636, H19 2.043, C30 2.622
C10: N4 2.750, H14 2.052, H26 2.057, H31 2.071
C11: H12 2.042, C17 2.638, C24 2.620
C15: C9 2.636, C24 2.636, C29 2.839
C16: N3 2.189, C17 2.710
C17: C11 2.638, C16 2.710, C30 2.636
C20: O1 2.275, O2 2.549, C33 2.832
C22: N4 2.750, H7 2.056, H18 2.074, H21 2.056
C24: H5 2.045, C11 2.620, C15 2.636
C27: O2 2.770, N4 2.691, H6 2.055, C29 2.875
C29: C15 2.839, H25 2.058, C27 2.875, H28 2.061
C30: C9 2.622, H13 2.043, C17 2.636
C33: H8 2.048, C20 2.832, H23 2.055, H32 2.058

Double bond: O1=C20
Triple bond: N3#C16
Aromatic bonds: C9:C15, C9:C30, C11:C17, C11:C24, C15:C24, C17:C30

C27 [C@@H]: H6, C29, N4 clockwise seen from O2

SMILES: CC(=O)O[C@@H](Cc1ccc(C#N)cc1)N(C)C

Atoms in the order of the SMILES: C33, C20, O1, O2, C27, C29, C15, C9, C30, C17, C16, N3, C11, C24, N4, C22, C10

---

atom x y z
H1 0.347 3.908 -0.019
H2 2.154 -3.311 -4.258
C3 0.380 -1.220 -0.427
H4 3.371 0.225 0.745
C5 -1.180 -0.877 1.926
O6 -1.030 -2.412 -2.239
O7 1.613 2.606 3.570
C8 -0.884 1.631 3.243
F9 0.039 -0.736 -6.014
C10 0.174 -2.860 -4.539
N11 2.653 -0.623 -0.820
H12 -0.684 -2.382 3.248
H13 -0.888 -4.346 -5.467
C14 -0.119 3.958 1.973
H15 -3.163 -1.133 1.444
H16 -2.046 1.819 4.920
H17 -0.738 5.754 2.722

Bonds of each atom but hydrogen, with their lengths:
C3: C5 2.844, O6 2.587, N11 2.383
C5: C3 2.844, C8 2.848, H12 2.064, H15 2.057
O6: C3 2.587, C10 2.634
O7: C8 2.700, C14 2.716
C8: C5 2.848, O7 2.700, C14 2.759, H16 2.049
F9: C10 2.589
C10: H2 2.050, O6 2.634, F9 2.589, H13 2.049
N11: C3 2.383, H4 1.919
C14: H1 2.046, O7 2.716, C8 2.759, H17 2.042

Double bond: C3=N11

SMILES: N=C(C[C@@H]1CO1)OCF

Atoms in the order of the SMILES: N11, C3, C5, C8, C14, O7, O6, C10, F9

---

atom x y z
O1 -4.941 0.775 0.312
H2 0.387 -2.245 0.582
C3 -3.161 0.773 2.314
H4 -0.583 3.228 0.836
C5 1.896 0.242 -2.132
H6 -6.662 5.219 5.668
H7 -4.250 -0.240 -1.023
C8 -4.039 2.576 4.311
C9 3.333 -1.636 -3.627
H10 -7.374 3.802 2.543
H11 1.996 2.194 -2.760
C12 6.111 -2.044 -3.137
C13 -6.142 3.943 4.162
H14 2.801 -1.747 -5.599
H15 -2.801 2.713 5.935
C16 0.555 -0.306 -0.063
H17 6.933 -1.004 -1.587
H18 3.868 -4.396 -0.501
H19 4.178 -5.746 -3.645
H20 7.336 -2.342 -4.740
H21 -3.028 -1.132 3.117
N22 -0.640 1.443 1.519
C23 4.230 -4.072 -2.481

Bonds of each atom but hydrogen, with their lengths:
O1: C3 2.679, H7 1.814
C3: O1 2.679, C8 2.830, H21 2.072, N22 2.727
C5: C9 2.798, H11 2.053, C16 2.526
C8: C3 2.830, C13 2.513, H15 2.047
C9: C5 2.798, C12 2.850, H14 2.046, C23 2.838
C12: C9 2.850, H17 2.040, H20 2.039, C23 2.843
C13: H6 2.041, C8 2.513, H10 2.039
C16: H2 2.050, C5 2.526, N22 2.644
N22: C3 2.727, H4 1.912, C16 2.644
C23: C9 2.838, C12 2.843, H18 2.039, H19 2.040

Double bonds: C5=C16, C8=C13

C3 [C@@H]: H21, O1, N22 clockwise seen from C8
C16=C5 E: N22 and C9 on opposite sides

SMILES: C=C[C@@H](O)N/C=C/C1CC1

Atoms in the order of the SMILES: C13, C8, C3, O1, N22, C16, C5, C9, C23, C12

---

atom x y z
H1 -3.184 9.074 2.655
H2 -2.873 -4.281 -0.711
C3 3.858 -9.178 -3.547
H4 -6.372 8.150 3.125
H5 -4.152 7.673 5.556
C6 0.132 -6.648 -2.035
C7 -4.018 5.240 -1.144
C8 0.691 -2.379 -0.443
C9 3.293 -2.603 -0.889
H10 3.022 5.552 4.029
H11 0.254 7.575 4.638
C12 -0.860 -4.429 -1.040
F13 4.999 -8.711 -5.762
C14 -0.471 -0.096 0.601
H15 -2.522 -0.095 0.629
F16 2.147 -10.987 -3.956
H17 6.303 -4.955 -2.223
F18 5.631 -10.152 -2.020
C19 -4.411 7.658 3.515
C20 0.764 1.909 1.555
H21 2.814 1.898 1.621
H22 4.543 -1.042 -0.479
C23 4.294 -4.803 -1.880
H24 -1.093 -8.217 -2.481
C25 1.012 5.872 3.810
H26 -5.956 5.750 -1.618
H27 -3.495 3.595 -2.263
H28 -2.767 6.804 -1.626
C29 -0.432 4.176 2.585
C30 2.712 -6.833 -2.452
P31 -3.864 4.483 2.248

Bonds of each atom but hydrogen, with their lengths:
C3: F13 2.535, F16 2.523, F18 2.535, C30 2.830
C6: C12 2.626, H24 2.040, C30 2.620
C7: H26 2.059, H27 2.057, H28 2.060, P31 3.479
C8: C9 2.649, C12 2.639, C14 2.766
C9: C8 2.649, H22 2.041, C23 2.612
C12: H2 2.045, C6 2.626, C8 2.639
F13: C3 2.535
C14: C8 2.766, H15 2.051, C20 2.541
F16: C3 2.523
F18: C3 2.535
C19: H1 2.062, H4 2.059, H5 2.057, P31 3.462
C20: C14 2.541, H21 2.051, C29 2.762
C23: C9 2.612, H17 2.044, C30 2.636
C25: H10 2.047, H11 2.040, C29 2.542
C29: C20 2.762, C25 2.542, P31 3.462
C30: C3 2.830, C6 2.620, C23 2.636
P31: C7 3.479, C19 3.462, C29 3.462

Double bonds: C14=C20, C25=C29
Aromatic bonds: C6:C12, C6:C30, C8:C9, C8:C12, C9:C23, C23:C30

C20=C14 E: C29 and C8 on opposite sides

SMILES: C=C(/C=C/c1ccc(C(F)(F)F)cc1)P(C)C

Atoms in the order of the SMILES: C25, C29, C20, C14, C8, C12, C6, C30, C3, F18, F16, F13, C23, C9, P31, C7, C19

---

atom x y z
H1 -1.273 0.408 -2.087
O2 -0.971 -3.075 0.542
S3 3.175 2.696 2.827
H4 1.598 5.465 -1.179
H5 -2.081 3.695 -5.293
H6 0.269 -6.677 1.473
H7 -2.278 -5.523 3.314
O8 1.566 -2.607 3.898
C9 0.340 4.179 -2.159
C10 1.098 0.838 1.028
C11 -1.469 -5.582 1.429
C12 0.624 -1.758 1.997
H13 3.552 0.883 4.551
C14 -0.019 1.686 -1.103
H15 -0.526 6.812 -5.039
H16 -2.796 -6.379 0.089
C17 -0.816 4.940 -4.281

Bonds of each atom but hydrogen, with their lengths:
O2: C11 2.706, C12 2.529
S3: C10 3.317, H13 2.530
O8: C12 2.285
C9: H4 2.049, C14 2.731, C17 2.533
C10: S3 3.317, C12 2.811, C14 2.551
C11: O2 2.706, H6 2.055, H7 2.052, H16 2.047
C12: O2 2.529, O8 2.285, C10 2.811
C14: H1 2.043, C9 2.731, C10 2.551
C17: H5 2.043, C9 2.533, H15 2.040

Double bonds: O8=C12, C9=C17, C10=C14

C14=C10 Z: C9 and S3 on the same side

SMILES: C=C/C=C(\S)C(=O)OC

Atoms in the order of the SMILES: C17, C9, C14, C10, S3, C12, O8, O2, C11